## Heats of reaction (computed, isolated molecules, 298.15 K, ±3 kJ/mol)

reaction,ΔH (kJ/mol),Gibbs energy of reaction (kJ/mol),log10 K
O=CC(O)C(=O)OCC(=O)O → O=CC(=O)C(=O)OCC(=O)O + hydrogen ([H][H]),121,83,-14.5
O=CC(O)C(=O)OCC(=O)O + water (O) → O=C(O)CO + O=CC(O)C(=O)O,-3,-8,1.3